Geometry, computed (gas phase, Å, at the energy minimum)

CC[C@H]1[C@H](CCO)CCC[C@H]2CCC[C@@H](NC(C)=O)C[C@H]21, C18H33NO2:

54
CC[C@H]1[C@H](CCO)CCC[C@H]2CCC[C@@H](NC(C)=O)C[C@H]21 C18H33NO2
O 3.39 -0.86 3.96
H -4.20 2.97 1.58
H -1.04 0.76 0.55
C 1.59 -3.00 0.38
C -1.12 0.14 -0.34
H -3.16 -0.46 -2.26
C -1.30 -0.75 -3.26
C 0.29 -2.87 -0.40
H -4.97 3.05 -0.01
H 0.87 0.99 2.82
C 1.68 -2.16 1.65
H 1.75 -4.05 0.66
N -2.97 1.68 -0.84
H 0.65 1.98 0.68
C 0.28 -0.30 -0.81
H 1.20 -2.70 2.47
C -1.83 0.97 -1.40
O -1.71 3.19 0.28
H 1.41 2.20 -1.66
C 1.36 0.01 2.86
H 0.54 0.35 -1.65
H -0.60 -2.77 -3.04
H 2.44 3.17 -0.64
C 2.14 2.15 -0.86
H 3.44 0.22 2.27
H 3.01 1.61 -1.23
H 2.31 -0.44 -0.13
H 2.29 1.68 1.21
H -1.76 -2.28 -1.83
H -0.42 -0.17 -3.57
H -1.75 -1.13 -4.17
C 2.84 0.20 3.18
C 1.04 -0.77 1.58
C -4.08 3.33 0.56
H -1.74 -0.72 -0.07
C 1.58 1.49 0.40
C -2.33 0.17 -2.60
H -3.90 1.34 -1.02
H -2.73 0.86 -3.34
H -0.56 -2.77 0.28
H -1.13 1.74 -1.75
H -3.99 4.41 0.59
C -0.88 -1.94 -2.39
H 1.22 -1.80 -1.98
H 0.90 -0.51 3.71
C -2.81 2.74 -0.01
H -0.05 -0.91 1.60
H 2.89 -0.90 4.78
H 3.00 1.16 3.69
C 0.28 -1.71 -1.41
C 1.37 -0.03 0.25
H 0.12 -3.79 -0.97
H 2.42 -2.75 -0.29
H 2.73 -2.06 1.94

Rotational constants (GHz): 0.375, 0.216, 0.165

CC[C@H]1[C@H](CCO)CCC[C@@H]2CCC[C@@H](NC(C)=O)C[C@H]21, C18H33NO2:

54
CC[C@H]1[C@H](CCO)CCC[C@@H]2CCC[C@@H](NC(C)=O)C[C@H]21 C18H33NO2
H -3.77 1.36 0.10
H 1.43 -2.27 0.68
H 1.19 -2.78 -1.51
H 0.38 1.82 0.97
H 0.86 1.54 -3.71
H -0.90 2.60 2.96
H -0.93 2.30 5.40
H -1.61 -1.60 -1.69
C -0.86 -2.17 -1.13
H -1.41 0.03 2.59
H -1.43 -1.30 0.69
H -0.61 -2.17 2.93
H 0.08 -3.35 0.96
C -1.69 1.68 0.54
H -2.74 0.07 -0.49
C 0.66 -0.46 2.84
C 0.40 -2.31 1.04
C -0.41 1.73 3.40
C 1.16 -0.11 -2.39
H -3.12 0.18 1.22
H 0.63 2.01 3.58
C 0.65 -1.38 -3.05
H -0.82 0.56 -1.87
H 1.22 -0.16 0.24
H 0.03 -3.38 -2.67
H 1.61 -0.15 2.39
C 0.30 -2.50 -2.08
H 2.79 1.26 -6.17
H -1.35 -3.10 -0.83
H 2.09 -0.34 -1.86
C -2.89 0.76 0.33
N 1.53 0.86 -3.42
C 0.18 0.56 -1.43
C 0.37 -1.92 2.52
H -1.96 2.42 1.29
C -0.49 -1.43 0.16
C -1.09 1.45 4.72
H 1.09 -2.55 3.05
O 3.53 -0.10 -3.87
O -2.48 1.28 4.47
H -0.24 -1.13 -3.63
H 3.91 2.16 -5.15
H -0.67 0.56 5.19
C -0.45 0.53 2.44
C 2.89 1.77 -5.21
H 1.41 -1.72 -3.75
H 2.18 2.59 -5.17
C -0.37 1.02 0.98
H 0.80 -0.39 3.92
C 0.17 -0.03 -0.01
H 0.49 1.60 -1.33
H -1.51 2.24 -0.38
C 2.70 0.76 -4.11
H -2.92 1.09 5.30

Rotational constants (GHz): 0.529, 0.152, 0.141

COC[C@H]1[C@H](C(=O)OC)[C@@H]2CCCCN[C@@]21S(C)(=O)=O, C13H23NO5S:

43
COC[C@H]1[C@H](C(=O)OC)[C@@H]2CCCCN[C@@]21S(C)(=O)=O C13H23NO5S
C -2.44 1.39 0.40
H 0.62 1.93 1.39
H -4.85 0.34 -1.45
H 1.49 3.50 -1.75
H -1.32 0.68 2.04
C -1.21 0.73 0.95
H 2.57 -2.35 2.86
H -2.28 -1.99 0.88
N 1.53 -0.42 -0.69
H -5.02 1.47 -0.07
C 0.73 -0.10 0.45
H -0.95 -1.93 2.06
H -2.14 -3.51 -0.81
C 0.17 1.36 0.59
H -0.96 -0.62 -0.70
H -0.26 1.61 -1.51
C -0.73 -0.61 0.37
H 1.68 -1.42 -0.75
S 1.57 -0.45 2.04
C 1.59 2.64 -1.09
C 0.19 2.17 -0.69
O -2.74 2.54 0.60
H 3.28 0.63 -0.07
O 0.59 -0.44 3.10
C -1.19 -1.91 1.00
O -3.18 0.55 -0.35
C 2.19 -2.10 1.87
H 1.38 -2.77 1.58
H 3.38 2.04 -2.11
H 1.92 1.28 -2.72
C -1.06 -3.37 -0.86
C 2.43 1.59 -1.81
H 3.39 -0.30 -1.56
H 3.00 -2.11 1.15
H 2.12 2.99 -0.20
C -4.37 1.13 -0.88
H -4.13 1.98 -1.52
H -0.83 -2.61 -1.61
H -0.45 3.04 -0.52
O 2.70 0.43 2.14
C 2.74 0.35 -0.98
H -0.60 -4.31 -1.15
O -0.55 -3.04 0.42

Rotational constants (GHz): 0.382, 0.282, 0.226

C#C[C@H]1CC[C@@H]2SCCCCC[C@H]12, C12H18S:

31
C#C[C@H]1CC[C@@H]2SCCCCC[C@H]12 C12H18S
C 0.70 -1.01 0.64
H 0.72 1.28 2.10
H -0.13 -1.18 1.32
H -1.69 -2.69 0.27
H -2.80 -0.56 -1.62
H -2.40 -3.01 -1.30
H 0.79 -3.05 0.01
C -0.72 2.50 0.23
C 0.72 -2.07 -0.46
H -1.32 2.61 1.13
H 1.62 -1.11 1.22
H -1.13 3.17 -0.52
C -1.83 -2.27 -0.73
C 0.74 2.78 0.57
C 1.21 1.44 1.13
H -0.49 -1.13 -1.98
C -2.70 -1.02 -0.63
S -2.22 0.26 0.54
H 1.25 0.50 -0.77
H -3.70 -1.30 -0.31
H -0.93 0.96 -1.31
C 0.63 0.42 0.13
C -0.76 1.02 -0.23
H 1.64 -1.94 -1.05
H 4.90 1.15 1.52
C 2.65 1.33 1.31
H 0.87 3.61 1.27
H -0.31 -2.85 -2.15
C -0.47 -2.06 -1.41
H 1.32 3.00 -0.33
C 3.85 1.23 1.42

Rotational constants (GHz): 1.103, 0.542, 0.399

N[C@]12SC[C@H](/C=N\O)[C@]1(Cl)N[C@@](CO)(C(=O)C=O)[C@@H]2/C=N/O, C11H15ClN4O5S:

37
N[C@]12SC[C@H](/C=N\O)[C@]1(Cl)N[C@@](CO)(C(=O)C=O)[C@@H]2/C=N/O C11H15ClN4O5S
H 1.26 -1.85 -0.48
N -0.04 0.80 -0.86
C -0.08 2.69 1.44
H 1.09 4.78 3.19
O 1.21 3.96 2.71
O -2.63 -0.50 -1.00
H 0.10 1.51 -1.57
C 1.12 1.82 1.21
H 2.00 -0.02 -4.18
H 2.62 1.37 2.76
O 0.57 1.31 -3.64
C 0.38 -0.51 0.94
O -2.17 -4.14 0.47
C -0.20 -0.56 -1.41
H -3.13 -4.11 0.36
C 0.72 -0.85 -2.60
N -0.07 3.75 2.16
H -1.03 2.46 0.98
H 1.92 2.47 0.87
H -2.70 -1.33 -0.52
O 1.04 -1.98 -2.90
C 0.88 0.73 0.18
C 1.15 0.26 -3.54
H -1.17 -0.82 2.22
S 1.57 -0.74 2.26
N -1.77 -2.87 0.05
H 0.08 -3.61 0.45
C 1.60 1.09 2.51
H 0.94 1.34 3.34
N -0.89 -0.13 1.54
C 0.25 -1.52 -0.23
H -1.72 -1.71 -2.42
C -0.50 -2.76 0.10
H -1.76 0.03 -2.74
H -1.61 -0.02 0.84
Cl 2.60 0.38 -0.53
C -1.63 -0.72 -1.96

Rotational constants (GHz): 0.330, 0.218, 0.180